Relaxed molecules: computed positions (Å); atoms in no particular order

| atom | x (Å) | y (Å) | z (Å) |
| --- | --- | --- | --- |
| C1 | -0.953 | -0.284 | 3.265 |
| H2 | 4.928 | 0.449 | -0.224 |
| C3 | -2.018 | 0.149 | 1.083 |
| Cl4 | 5.387 | -1.200 | -2.489 |
| H5 | 0.429 | 1.248 | 0.945 |
| H6 | 2.685 | -1.856 | -3.044 |
| H7 | 2.826 | 1.099 | 0.911 |
| C8 | 3.975 | 0.089 | -0.584 |
| C9 | -2.933 | 1.617 | -1.163 |
| H10 | -3.011 | -0.375 | 2.919 |
| C11 | 1.556 | -0.018 | -0.408 |
| H12 | -2.080 | -1.693 | 2.205 |
| C13 | -0.836 | -0.262 | 0.260 |
| H14 | -1.982 | 1.222 | 1.300 |
| C15 | 2.790 | 0.452 | 0.045 |
| C16 | 3.921 | -0.747 | -1.689 |
| C17 | 2.706 | -1.218 | -2.172 |
| C18 | 1.532 | -0.851 | -1.531 |
| C19 | -2.084 | -0.622 | 2.406 |
| H20 | -4.552 | 0.266 | -1.012 |
| H21 | -1.971 | 1.955 | -0.813 |
| H22 | -0.971 | -1.164 | -0.328 |
| C23 | -3.598 | 0.596 | -0.626 |
| H24 | -3.376 | 2.123 | -2.004 |
| N25 | -0.053 | 0.018 | 3.925 |
| H26 | 0.588 | -1.201 | -1.923 |
| O27 | -3.244 | -0.169 | 0.442 |
| C28 | 0.337 | 0.375 | 0.304 |

Bonds of each atom but hydrogen, with their lengths:
C1: C19 1.460, N25 1.156
C3: C13 1.498, H14 1.095, C19 1.533, O27 1.420
Cl4: C16 1.730
C8: H2 1.080, C15 1.390, C16 1.387
C9: H21 1.078, C23 1.332, H24 1.077
C11: C15 1.396, C18 1.398, C28 1.465
C13: C3 1.498, H22 1.085, C28 1.336
C15: H7 1.082, C8 1.390, C11 1.396
C16: Cl4 1.730, C8 1.387, C17 1.390
C17: H6 1.081, C16 1.390, C18 1.387
C18: C11 1.398, C17 1.387, H26 1.080
C19: C1 1.460, C3 1.533, H10 1.088, H12 1.090
C23: C9 1.332, H20 1.081, O27 1.361
N25: C1 1.156
O27: C3 1.420, C23 1.361
C28: H5 1.087, C11 1.465, C13 1.336

Double bonds: C9=C23, C13=C28
Triple bond: C1#N25
Aromatic bonds: C8:C15, C8:C16, C11:C15, C11:C18, C16:C17, C17:C18

SMILES: C=CO[C@H](/C=C/c1ccc(Cl)cc1)CC#N

Atoms in the order of the SMILES: C9, C23, O27, C3, C13, C28, C11, C15, C8, C16, Cl4, C17, C18, C19, C1, N25

| atom | x (Å) | y (Å) | z (Å) |
| --- | --- | --- | --- |
| H1 | -4.310 | 0.015 | 1.592 |
| H2 | 0.736 | 0.243 | 1.876 |
| H3 | 2.751 | -1.418 | -0.602 |
| C4 | 0.208 | -0.055 | -0.244 |
| H5 | -1.255 | 1.303 | -1.051 |
| O6 | -1.955 | 0.496 | 0.729 |
| H7 | -4.656 | -1.320 | 0.458 |
| H8 | 3.018 | 0.803 | 0.737 |
| H9 | -0.172 | -0.907 | -0.810 |
| C10 | 2.582 | -0.881 | -1.535 |
| P11 | 1.596 | 0.643 | -1.295 |
| C12 | 0.724 | -0.523 | 1.079 |
| C13 | -0.876 | 0.993 | -0.081 |
| C14 | 2.646 | 1.480 | -0.033 |
| H15 | 3.499 | 1.913 | -0.554 |
| H16 | 2.071 | -1.539 | -2.237 |
| H17 | -0.508 | 1.861 | 0.462 |
| C18 | -3.886 | -0.808 | 1.024 |
| H19 | 2.101 | 2.298 | 0.436 |
| H20 | -3.427 | -1.499 | 1.730 |
| C21 | -2.834 | -0.303 | 0.084 |
| O22 | 1.154 | -1.633 | 1.294 |
| O23 | -2.754 | -0.564 | -1.087 |
| H24 | 3.540 | -0.599 | -1.971 |

Bonds of each atom but hydrogen, with their lengths:
C4: H9 1.091, P11 1.876, C12 1.495, C13 1.517
O6: C13 1.438, C21 1.352
C10: H3 1.090, P11 1.831, H16 1.089, H24 1.090
P11: C4 1.876, C10 1.831, C14 1.843
C12: H2 1.105, C4 1.495, O22 1.210
C13: C4 1.517, H5 1.087, O6 1.438, H17 1.088
C14: H8 1.091, P11 1.843, H15 1.089, H19 1.089
C18: H1 1.086, H7 1.084, H20 1.089, C21 1.498
C21: O6 1.352, C18 1.498, O23 1.202
O22: C12 1.210
O23: C21 1.202

Double bonds: C12=O22, C21=O23

SMILES: CC(=O)OC[C@H](C=O)P(C)C

Atoms in the order of the SMILES: C18, C21, O23, O6, C13, C4, C12, O22, P11, C14, C10